**Reaction enthalpies from bond strengths (calculated, isolated molecules, 298.15 K, bond dissociation enthalpies in kJ/mol, machine-learned potential, ±1.9 kJ/mol)**

NCC1C=C(O)C1 + O → NO + CC1C=C(O)C1; broken N-C in NCC1C=C(O)C1 356.8, O-H in O 496.4; formed N-O in NO 265.9, C-H in CC1C=C(O)C1 421.8; ΔH 853.2 - 687.7 = 165.5 kJ/mol